Computed bonds broken and formed (gas phase, 298.15 K, bond dissociation enthalpies in kJ/mol, ±2 kJ/mol)

CSc1cccnc1Cl + [H][H] → Clc1ccccn1 + CS; broken C-S in CSc1cccnc1Cl 361, H-H in [H][H] 435; formed C-H in Clc1ccccn1 479, S-H in CS 360; ΔH 796 - 839 = -43 kJ/mol